## Conformers of Cc1cccc(NC(=O)CS)c1, calculated (gas phase, atoms numbered as in the SMILES, hydrogens last, machine-learned potential, ±0.4 kJ/mol)

{"conformer": "1", "shape": "C5-C6-N7-C8 -179°; C6-N7-C8-O9 -1°; N7-C8-C10-S11 18°; C8-C10-S11-H22 71°", "energy_above_the_lowest_kj_per_mol": 0.00}
{"conformer": "2", "shape": "C5-C6-N7-C8 178°; C6-N7-C8-O9 1°; N7-C8-C10-S11 18°; C8-C10-S11-H22 71°", "energy_above_the_lowest_kj_per_mol": 0.18}
{"conformer": "3", "shape": "C5-C6-N7-C8 1°; C6-N7-C8-O9 1°; N7-C8-C10-S11 -19°; C8-C10-S11-H22 -70°", "energy_above_the_lowest_kj_per_mol": 0.42}
{"conformer": "4", "shape": "C5-C6-N7-C8 -1°; C6-N7-C8-O9 2°; N7-C8-C10-S11 -17°; C8-C10-S11-H22 -71°", "energy_above_the_lowest_kj_per_mol": 0.52}
{"conformer": "5", "shape": "C5-C6-N7-C8 178°; C6-N7-C8-O9 4°; N7-C8-C10-S11 90°; C8-C10-S11-H22 -66°", "energy_above_the_lowest_kj_per_mol": 14.03}